Computed proton affinities of NC(=O)CC=NCCO (isolated molecules, 298.15 K, from a machine-learned potential, ±0.02 eV):

ion formed: atom, proton affinity (eV)
NC(=O)CC=[NH+]CCO: N, 10.100